# Calculated conformers of FC(F)N1C[C@H]2[C@H](/C=C\c3ncc[nH]3)CC[C@]23CCS[C@@H]13 (gas phase, atoms numbered as in the SMILES, hydrogens last, from a machine-learned potential, ±0.1 kcal/mol)

| conformer | shape | relative energy (kcal/mol) |
| --- | --- | --- |
| 1 | F1-C2-N4-C5 -62°; C6-C7-C8-C9 84°; C8-C9-C10-N11 -10° | 0.00 |
| 2 | F1-C2-N4-C5 -176°; C6-C7-C8-C9 83°; C8-C9-C10-N11 -8° | 0.87 |
| 3 | F1-C2-N4-C5 57°; C6-C7-C8-C9 82°; C8-C9-C10-N11 -10° | 0.97 |
| 4 | F1-C2-N4-C5 -63°; C6-C7-C8-C9 157°; C8-C9-C10-N11 9° | 1.14 |
| 5 | F1-C2-N4-C5 57°; C6-C7-C8-C9 132°; C8-C9-C10-N11 5° | 2.23 |